## Computed conformers (gas phase, atoms numbered as in the SMILES, hydrogens last, ±0.1 kcal/mol)

### CC(=O)Nc1csc(Br)n1

conformer: shape | relative energy (kcal/mol)
1: C1-C2-N4-C5 -179°; C2-N4-C5-C6 0° | 0.00
2: C1-C2-N4-C5 0°; C2-N4-C5-C6 0° | 4.85
3: C1-C2-N4-C5 1°; C2-N4-C5-C6 179° | 5.56

### CC(=O)Nc1csc(C(C)(C)C)n1

1: C1-C2-N4-C5 178°; C2-N4-C5-C6 0°; S7-C8-C9-C10 -180° | 0.00
2: C1-C2-N4-C5 179°; C2-N4-C5-C6 0°; S7-C8-C9-C10 179° | 0.12
3: C1-C2-N4-C5 1°; C2-N4-C5-C6 -4°; S7-C8-C9-C10 118° | 3.55
4: C1-C2-N4-C5 2°; C2-N4-C5-C6 143°; S7-C8-C9-C10 2° | 4.07

### CC(=O)Nc1csc(C(F)(F)F)n1

1: C1-C2-N4-C5 -179°; C2-N4-C5-C6 0°; S7-C8-C9-F10 -180° | 0.00
2: C1-C2-N4-C5 1°; C2-N4-C5-C6 -1°; S7-C8-C9-F10 59° | 5.28
3: C1-C2-N4-C5 0°; C2-N4-C5-C6 180°; S7-C8-C9-F10 -180° | 5.81